## Reaction energies (computed, isolated molecules, 298.15 K, ±3 kJ/mol)

{"reaction": "COC(=O)C1CCCC(C)N1 + O = CC1CCCC(C(=O)O)N1 + CO", "type": "hydrolysis of the C(=O)-O bond", "reaction_enthalpy_kj_per_mol": 20, "delta_g_kj_per_mol": 17}
{"reaction": "COC(=O)C1CCCC(C)N1 + ClCl = COC(=O)C1CC(Cl)CC(C)N1 + Cl", "type": "chlorination of a saturated carbon", "reaction_enthalpy_kj_per_mol": -133, "delta_g_kj_per_mol": -130}
{"reaction": "CC(CS)N=[N+]=[N-] + [H][H] = CC(N)CS + N#N", "type": "reduction of the azide with hydrogen", "reaction_enthalpy_kj_per_mol": -321, "delta_g_kj_per_mol": -328}
{"reaction": "CC(CS)N=[N+]=[N-] + C#C = CC(CS)n1ccnn1", "type": "addition of acetylene to the azide", "reaction_enthalpy_kj_per_mol": -277, "delta_g_kj_per_mol": -224}
{"reaction": "FC(F)(F)OC12CCCOC1C2 + [H][H] = FC(F)(F)OC1CCCOCC1", "type": "opening of the three-membered ring with hydrogen", "reaction_enthalpy_kj_per_mol": -152, "delta_g_kj_per_mol": -118}
{"reaction": "FC(F)(F)OC12CCCOC1C2 + ClCl = FC(F)(F)OC12CC(Cl)COC1C2 + Cl", "type": "chlorination of a saturated carbon", "reaction_enthalpy_kj_per_mol": -125, "delta_g_kj_per_mol": -123}